One bond to hydrogen stretched or pressed, calculated positions (Å) and forces (eV/Å, ±0.009). Atoms in the order of the SMILES, hydrogens last

| molecule | bond | relaxed length (Å) | length (Å) | force on H, away from its neighbour (eV/Å) | energy above the relaxed shape (eV) |
| --- | --- | --- | --- | --- | --- |
| C[S@@](=O)CC(=S)[S@@](C)=O | C8–H16 | 1.08 | 1.41 | -4.62 | 1.02 |
| CC[C@@H]1CC[C@H](CC#N)C1=O | C4–H18 | 1.09 | 1.42 | -4.34 | 0.97 |

**C[S@@](=O)CC(=S)[S@@](C)=O**

atom x y z Fx Fy Fz
C1 -0.07 -0.80 2.70 -0.01 0.01 0.01
S2 0.20 -1.34 1.01 0.04 0.01 0.00
O3 -1.13 -1.36 0.36 -0.03 0.01 -0.01
C4 1.01 0.21 0.48 0.00 -0.01 -0.01
C5 1.18 0.18 -1.00 0.03 -0.02 -0.03
S6 2.09 -0.85 -1.85 0.01 0.02 0.05
S7 0.23 1.47 -1.88 0.15 -0.11 -0.18
C8 -1.10 0.37 -2.38 1.44 -2.50 -2.55
O9 -0.32 2.40 -0.87 -0.08 -0.08 0.00
H10 -0.70 0.09 2.69 0.01 -0.01 0.00
H11 -0.58 -1.61 3.21 0.00 -0.01 0.00
H12 0.88 -0.60 3.18 0.00 0.00 0.00
H13 0.39 1.05 0.78 -0.01 0.01 0.01
H14 1.98 0.24 0.98 0.01 0.00 0.01
H15 -1.50 -0.13 -1.49 0.06 -0.23 -0.11
H16 -0.59 -0.56 -3.31 -1.66 3.06 3.04
H17 -1.84 1.01 -2.84 0.05 -0.14 -0.22

**CC[C@@H]1CC[C@H](CC#N)C1=O**

atom x y z Fx Fy Fz
C1 -0.29 2.78 0.43 -0.01 0.00 0.00
C2 0.68 1.64 0.14 0.09 -0.04 -0.10
C3 0.53 0.45 1.09 -0.03 -0.18 0.28
C4 1.58 -0.64 0.83 0.30 -1.98 2.76
C5 1.00 -1.48 -0.31 0.03 -0.20 0.29
C6 -0.49 -1.57 0.04 -0.04 0.00 -0.02
C7 -1.47 -1.80 -1.11 0.01 0.02 0.01
C8 -1.30 -0.79 -2.16 -0.03 -0.07 0.06
N9 -1.12 0.01 -2.97 0.02 0.07 -0.06
C10 -0.78 -0.27 0.79 0.02 -0.03 0.01
O11 -1.89 0.11 1.07 0.00 0.01 0.00
H12 -1.32 2.44 0.34 0.00 0.00 0.00
H13 -0.14 3.60 -0.26 0.00 -0.02 0.01
H14 -0.16 3.15 1.45 0.00 0.01 0.01
H15 0.56 1.31 -0.89 0.00 0.02 0.03
H16 1.71 2.00 0.23 0.00 0.01 0.00
H17 0.52 0.81 2.12 0.00 0.00 -0.04
H18 1.74 -1.45 1.99 -0.47 2.48 -3.53
H19 2.55 -0.21 0.59 0.05 -0.19 0.27
H20 1.12 -0.96 -1.26 0.03 0.07 0.02
H21 1.47 -2.45 -0.40 -0.01 0.04 -0.01
H22 -0.64 -2.37 0.77 0.02 0.00 0.01
H23 -1.34 -2.78 -1.55 0.00 -0.01 0.00
H24 -2.49 -1.72 -0.72 0.01 0.00 0.00